Enthalpies of homolysis (computed, gas phase, 298.15 K, some bonds left out, ±3 kJ/mol)

O=C(NC1CCCCC1)OC(c1cnno1)c1ncno1

bond: radicals formed, enthalpy of homolysis (kJ/mol)
C-N: O=[C]OC(c1cnno1)c1ncno1 + [NH]C1CCCCC1, 445.3
C-N: [NH]C(=O)OC(c1cnno1)c1ncno1 + [CH]1CCCCC1, 419.7
C-O: O=[C]NC1CCCCC1 + [O]C(c1cnno1)c1ncno1, 427.5
C-O: [O]C(=O)NC1CCCCC1 + [CH](c1cnno1)c1ncno1, 270.3
C-C: O=C(NC1CCCCC1)O[CH]c1cnno1 + [c]1ncno1, 392.5
N-H: O=C([N]C1CCCCC1)OC(c1cnno1)c1ncno1 + [H], 458.3
C-H: O=C(N[C]1CCCCC1)OC(c1cnno1)c1ncno1 + [H], 400.7
C-H: O=C(NC1[CH]CCCC1)OC(c1cnno1)c1ncno1 + [H], 417.4
C-H: O=C(NC1C[CH]CCC1)OC(c1cnno1)c1ncno1 + [H], 415.1
C-H: O=C(NC1CC[CH]CC1)OC(c1cnno1)c1ncno1 + [H], 415.7
C-H: O=C(NC1CCCCC1)O[C](c1cnno1)c1ncno1 + [H], 336.1
C-H: O=C(NC1CCCCC1)OC(c1[c]nno1)c1ncno1 + [H], 512.6
C-H: O=C(NC1CCCCC1)OC(c1cnno1)c1n[c]no1 + [H], 498.6

O=C(NC1CCCCC1)c1ccc2ccccc2c1

C-N: O=[C]c1ccc2ccccc2c1 + [NH]C1CCCCC1, 404.4
C-N: [NH]C(=O)c1ccc2ccccc2c1 + [CH]1CCCCC1, 399.1
C-C: O=[C]NC1CCCCC1 + [c]1ccc2ccccc2c1, 423.8
N-H: O=C([N]C1CCCCC1)c1ccc2ccccc2c1 + [H], 440.9
C-H: O=C(N[C]1CCCCC1)c1ccc2ccccc2c1 + [H], 395.4
C-H: O=C(NC1[CH]CCCC1)c1ccc2ccccc2c1 + [H], 416.5
C-H: O=C(NC1C[CH]CCC1)c1ccc2ccccc2c1 + [H], 414.2
C-H: O=C(NC1CC[CH]CC1)c1ccc2ccccc2c1 + [H], 414.9
C-H: O=C(NC1CCCCC1)c1[c]cc2ccccc2c1 + [H], 463.1
C-H: O=C(NC1CCCCC1)c1c[c]c2ccccc2c1 + [H], 473.0
C-H: O=C(NC1CCCCC1)c1ccc2[c]cccc2c1 + [H], 473.4
C-H: O=C(NC1CCCCC1)c1ccc2c[c]ccc2c1 + [H], 472.0
C-H: O=C(NC1CCCCC1)c1ccc2cc[c]cc2c1 + [H], 472.2
C-H: O=C(NC1CCCCC1)c1ccc2ccc[c]c2c1 + [H], 472.9
C-H: O=C(NC1CCCCC1)c1[c]c2ccccc2cc1 + [H], 464.4

O=C(NC1CCCCC1)c1cccnc1

C-N: O=[C]c1cccnc1 + [NH]C1CCCCC1, 410.2
C-N: [NH]C(=O)c1cccnc1 + [CH]1CCCCC1, 404.2
C-C: O=[C]NC1CCCCC1 + [c]1cccnc1, 423.5
N-H: O=C([N]C1CCCCC1)c1cccnc1 + [H], 444.7
C-H: O=C(N[C]1CCCCC1)c1cccnc1 + [H], 396.7
C-H: O=C(NC1[CH]CCCC1)c1cccnc1 + [H], 419.1
C-H: O=C(NC1C[CH]CCC1)c1cccnc1 + [H], 413.7
C-H: O=C(NC1CC[CH]CC1)c1cccnc1 + [H], 415.1
C-H: O=C(NC1CCCCC1)c1[c]ccnc1 + [H], 463.3
C-H: O=C(NC1CCCCC1)c1c[c]cnc1 + [H], 473.9
C-H: O=C(NC1CCCCC1)c1cc[c]nc1 + [H], 450.2
C-H: O=C(NC1CCCCC1)c1[c]nccc1 + [H], 436.9